# Calculated geometry (isolated molecules, Å, at the energy minimum)

44
C15H21N7O
H 0.6650 0.9094 -0.7506
H -2.8321 0.1886 -1.4163
H 1.4784 4.0948 1.0626
H -0.5424 -5.3825 0.0145
C 1.8017 -1.0386 1.9841
H 1.0871 2.5010 2.4704
C -0.9637 2.9084 -1.1212
N 0.4627 -5.3164 -1.7787
C 1.3770 -4.6541 -2.5549
C -0.2280 3.8785 -0.1956
N 0.6975 -3.0125 1.0624
N 1.7580 0.3261 1.6027
C 0.1831 -4.8480 -0.5851
N -3.4443 1.2478 0.6997
H 1.5532 -5.1028 -3.5225
H -0.2221 0.4937 2.1148
H -0.3578 -1.3179 -0.9307
H -2.0163 2.4862 1.4903
N 1.5346 -2.0111 0.8998
C -1.3512 1.5960 -0.4513
C 0.4470 0.9470 1.3754
H 1.6544 2.8078 -0.1086
H -0.9196 4.3066 0.5320
H -0.3158 2.6608 -1.9672
C -0.1259 0.7364 -0.0147
N 2.2069 -1.9341 -0.2374
H -1.3340 0.5004 -2.3322
H 2.7928 -1.2851 2.3595
H 1.0551 -1.2547 2.7434
C 2.0493 -3.5136 -2.1964
C -2.3085 1.8243 0.6799
H -1.4976 -0.9296 0.3793
C -1.7709 0.4003 -1.3386
H -4.9855 1.1447 1.7437
H 0.1490 4.7087 -0.7972
O -4.1606 1.6229 1.8509
C -0.9115 -0.5203 -0.4429
H -1.8513 3.3954 -1.5327
H 2.7596 -3.0402 -2.8570
H 2.4082 0.5184 0.8518
C 1.7531 -3.0103 -0.9153
N 0.5058 2.3732 1.6547
C 0.8174 -3.6818 -0.1076
C 0.9424 3.2760 0.5832

Structure: O/N=C/[C@@]12CCCN[C@H](NCn3nc4ccncc4n3)[C@H]1CC2

20
C8H8N2O2
C 1.7248 -1.5067 -0.5526
C 1.5375 -0.7601 0.7410
C 0.1068 2.4035 0.0988
H -2.5174 -0.9602 1.3627
H 1.7645 0.6582 -0.9208
N -1.9202 -0.4165 0.7599
O -2.1322 1.6016 1.8494
C -0.8905 1.4041 -0.2607
C 1.1226 -0.1344 -0.5619
O -1.3283 -2.1179 -0.6610
H -1.6089 1.8762 -0.9347
C -1.2329 -0.9723 -0.3072
N 0.9172 3.1878 0.3508
H 1.0716 -2.3446 -0.7392
H -0.4655 0.1098 -1.9778
C -1.7096 0.9345 0.9483
H 0.7649 -1.1186 1.4068
C -0.3346 0.1070 -0.8966
H 2.7267 -1.6010 -0.9409
H 2.4036 -0.3504 1.2359

Structure: N#C[C@@H]1C(=O)NC(=O)[C@@H]1C1CC1

36
C10H21FN2OS
H -1.2604 -1.7346 4.3067
H -2.3086 -1.3844 -0.5618
C 0.9761 1.1156 -1.6596
H -0.7268 0.3882 -3.4370
H 1.0363 0.8186 -2.7020
H -0.2500 -2.0206 -0.8936
C 0.0716 0.1302 -0.8968
H -3.3125 -0.0471 -1.1378
H 0.7129 -0.9613 3.0297
H -1.1429 -2.6275 2.7856
C 0.5605 -1.3193 -1.0769
H 1.6439 0.9386 2.1160
C -2.3777 -0.2896 -0.6344
C 2.3863 1.2216 -1.1097
H -2.3204 -1.3213 2.9518
O -0.3854 -0.6360 1.3040
N 2.3199 1.6430 0.2841
H -2.4525 0.2781 -3.1248
C 0.1784 0.4663 0.6239
C 1.6409 0.6368 1.0699
H 2.9387 1.9696 -1.6766
S -0.7359 2.0201 1.0252
H 0.3740 2.7651 1.1029
C -1.3179 -1.6460 3.2228
N -1.3018 0.3177 -1.4042
H 1.3896 -1.5677 -0.4205
H -0.4876 0.3428 3.1194
H 2.1204 -0.3505 1.0056
C -1.4740 -0.0716 -2.7994
H -1.4331 -1.1583 -2.9550
H 0.4921 2.0906 -1.6058
H 3.2455 1.8020 0.6571
H -2.4256 0.1110 0.3718
C -0.2920 -0.6565 2.7260
H 2.9108 0.2621 -1.2251
F 1.0071 -1.5258 -2.3818

Structure: CCO[C@@]1(S)CNCC[C@]1(CF)N(C)C

26
C10H10N2O4
N 0.0258 -2.1450 -1.1409
O -2.7297 4.5350 0.2239
C -1.6627 -0.0209 -0.0581
C 0.5695 -0.8000 -0.9332
C -2.5453 0.9936 0.2868
H 4.5287 -1.5830 1.0075
C -0.0623 1.6126 -0.8167
H -0.4709 -2.5282 -1.9292
O -4.1632 3.0673 0.9198
C 3.4817 -1.8148 1.1713
H 1.2502 -0.4837 -1.7242
C -2.1597 2.3072 0.0725
H 3.3309 -2.8938 1.1468
H -0.6751 3.6758 -0.6272
O 1.0913 -3.9221 -0.0063
O 2.7555 -1.1769 0.1274
H -3.5138 0.7845 0.7123
C 0.8618 -2.7687 -0.2473
H 0.9012 1.8479 -1.2488
N -3.0888 3.3858 0.4328
H 1.0047 -1.1140 1.2294
H -1.9422 -1.0536 0.0963
H 3.1698 -1.4263 2.1442
C -0.9300 2.6394 -0.4743
C -0.4177 0.2795 -0.6090
C 1.3902 -1.3976 0.2441

Structure: CO[C@@H]1C(=O)N[C@H]1c1ccc([N+](=O)[O-])cc1